# Conformers of CC(F)(F)[C@]12CC[C@@H](C(N)=O)C[C@@H]1CCSC2 (calculated, isolated molecules, atoms numbered as in the SMILES, hydrogens last, ±0.1 kcal/mol)

| conformer | shape | ΔE (kcal/mol) |
| --- | --- | --- |
| 1 | C1-C2-C5-C6 -78°; C7-C8-C9-N10 -167°; C8-C9-N10-H26 175°; C2 on C5 axial; C17 on C5 equatorial; C9 on C8 axial; C14 on C13 equatorial; C2 on C5 axial; C6 on C5 equatorial; C12 on C13 equatorial | 0.00 |
| 2 | C1-C2-C5-C6 169°; C7-C8-C9-N10 -155°; C8-C9-N10-H26 177°; C2 on C5 axial; C17 on C5 equatorial; C9 on C8 axial; C14 on C13 equatorial; C2 on C5 axial; C6 on C5 equatorial; C12 on C13 equatorial | 1.08 |
| 3 | C1-C2-C5-C6 -170°; C7-C8-C9-N10 -67°; C8-C9-N10-H26 -175°; C2 on C5 axial; C17 on C5 equatorial; C9 on C8 axial; C14 on C13 equatorial; C2 on C5 axial; C6 on C5 equatorial; C12 on C13 equatorial | 1.57 |
| 4 | C1-C2-C5-C6 -77°; C7-C8-C9-N10 -102°; C8-C9-N10-H26 -11° | 2.81 |
| 5 | C1-C2-C5-C6 -50°; C7-C8-C9-N10 178°; C8-C9-N10-H26 12° | 3.37 |